Conformers, computed (isolated molecules, atoms numbered as in the SMILES, hydrogens last, ±0.1 kcal/mol)

C[C@@H]([C@@H]1CC[C@@H](C(C)(C)C)C1)n1nnc2cnncc21

conformer: shape, energy above the lowest (kcal/mol)
1: C1-C2-C3-C4 -62°; C5-C6-C7-C8 63°; C1-C2-N12-N13 117°, 0.00
2: C1-C2-C3-C4 -61°; C5-C6-C7-C8 -179°; C1-C2-N12-N13 119°, 0.09
3: C1-C2-C3-C4 -60°; C5-C6-C7-C8 178°; C1-C2-N12-N13 -57°, 0.49
4: C1-C2-C3-C4 -170°; C5-C6-C7-C8 -179°; C1-C2-N12-N13 -44°, 0.60
5: C1-C2-C3-C4 -166°; C5-C6-C7-C8 -62°; C1-C2-N12-N13 145°, 0.67

C[C@@H]([C@H]1CC[C@@H](C(C)(C)C)C1)n1nnc2cnncc21

1: C1-C2-C3-C4 68°; C5-C6-C7-C8 -65°; C1-C2-N12-N13 -46°, 0.00
2: C1-C2-C3-C4 -180°; C5-C6-C7-C8 64°; C1-C2-N12-N13 118°, 0.37
3: C1-C2-C3-C4 179°; C5-C6-C7-C8 -178°; C1-C2-N12-N13 -64°, 0.48
4: C1-C2-C3-C4 57°; C5-C6-C7-C8 65°; C1-C2-N12-N13 -42°, 0.79

C[C@@H]([C@H]1CC[C@H](C(C)(C)C)C1)n1nnc2cnncc21

1: C1-C2-C3-C4 178°; C5-C6-C7-C8 175°; C1-C2-N12-N13 120°, 0.00
2: C1-C2-C3-C4 -179°; C5-C6-C7-C8 55°; C1-C2-N12-N13 119°, 0.02
3: C1-C2-C3-C4 176°; C5-C6-C7-C8 178°; C1-C2-N12-N13 120°, 0.07
4: C1-C2-C3-C4 175°; C5-C6-C7-C8 180°; C1-C2-N12-N13 120°, 0.15
5: C1-C2-C3-C4 177°; C5-C6-C7-C8 -62°; C1-C2-N12-N13 -59°, 0.16